## Proton affinities of Fc1ccc(S)cn1, computed (isolated molecules, 298.15 K, from a machine-learned potential, ±0.5 kcal/mol)

ion formed	atom	proton affinity (kcal/mol)
Fc1ccc(S)c[nH+]1	N	210.3
Fc1ccc([SH2+])cn1	S	179.5